# Reaction enthalpies from bond strengths, calculated (isolated molecules, 298.15 K, bond dissociation enthalpies in kJ/mol, ±2 kJ/mol)

CC(=O)C(Br)CCBr + hydrogen sulfide (S) → CC(=O)S + BrCCCBr
Broken: C-C in CC(=O)C(Br)CCBr 342, S-H in hydrogen sulfide (S) 380
Formed: C-S in CC(=O)S 310, C-H in BrCCCBr 416
ΔH = 722 - 726 = -4 kJ/mol